**Reaction enthalpies from bond strengths (calculated, gas phase, 298.15 K, bond dissociation enthalpies in kJ/mol, ±2 kJ/mol)**

NCCCC(F)(F)F + OO → NC(O)CCC(F)(F)F + O
Broken: C-H in NCCCC(F)(F)F 386.2, O-O in OO 209.5
Formed: C-O in NC(O)CCC(F)(F)F 394.7, H-O in O 496.4
ΔH = 595.7 - 891.1 = -295.4 kJ/mol